Computed reaction thermochemistry (isolated molecules, 298.15 K, machine-learned potential, ±0.6 kcal/mol)

reaction: type; reaction enthalpy (kcal/mol); ΔG (kcal/mol)
CCCOC(=O)CCO + O -> CCCO + O=C(O)CCO: hydrolysis of the C(=O)-O bond; 5.0; 3.5
CCCOC(=O)CCO -> CCCOC(=O)CC=O + [H][H]: loss of hydrogen from the alcohol; 21.3; 12.4
CCCOC(=O)CCO + C -> CCC + COC(=O)CCO: exchange of groups with methane; 5.6; 3.9
CCCOC(=O)CCO + C -> CCCOC(C)=O + CCO: exchange of groups with methane; 4.7; 1.5
CCCOC(=O)CCO + ClCl -> O=C(CCO)OCCCCl + Cl: chlorination of a saturated carbon; -28.5; -27.6
CCCOC(=O)CCO + ClCl -> CCCOC(=O)CC(O)Cl + Cl: chlorination of a saturated carbon; -33.8; -32.7
CCCOC(=O)CCO -> C=CC(=O)OCCC + O: loss of water; 10.7; -0.7